Geometry and vibrations (calculated, gas phase, Å, at the energy minimum)

**C#C[C@H]1c2ncsc2C[C@H]1NC(=O)[C@H]1CCCNC[C@H]1OCC, C17H23N3O2S**

Vibrational wavenumbers, cm⁻¹: 23, 25, 47, 62, 80, 86, 91, 108, 116, 121, 129, 170, 197, 206, 222, 257, 262, 269, 274, 291, 308, 340, 360, 380, 413, 427, 432, 446, 494, 508, 522, 552, 584, 590, 623, 641, 642, 652, 664, 691, 729, 740, 776, 805, 818, 824, 828, 834, 835, 861, 893, 909, 924, 945, 969, 975, 998, 1024, 1040, 1051, 1074, 1087, 1117, 1135, 1138, 1144, 1159, 1173, 1178, 1189, 1212, 1215, 1220, 1230, 1245, 1271, 1277, 1289, 1291, 1299, 1309, 1312, 1324, 1346, 1348, 1365, 1381, 1390, 1395, 1402, 1406, 1408, 1419, 1423, 1436, 1444, 1480, 1487, 1490, 1493, 1496, 1508, 1510, 1514, 1531, 1562, 1566, 1726, 2166, 2943, 2954, 2985, 2992, 3019, 3029, 3031, 3038, 3048, 3048, 3064, 3065, 3076, 3081, 3096, 3110, 3128, 3131, 3136, 3230, 3456, 3552, 3557
Zero-point energy: 1013 kJ/mol
Entropy at 298.15 K (vibrations below 60 cm^-1 counted as 60): 647.4 J/(mol K)
Rotational constants (GHz): 0.380, 0.158, 0.128

46
C17H23N3O2S
C -2.4148 2.2178 0.1346
C -2.3040 1.5946 -0.8921
C -2.1251 0.8330 -2.1316
C -1.8149 1.7427 -3.2902
N -2.6239 2.5756 -4.0086
C -1.8911 3.2059 -4.8830
S -0.1986 2.8272 -4.8690
C -0.4898 1.7308 -3.5931
C 0.3025 0.8178 -2.7146
C -0.8411 -0.0505 -2.1204
N -0.5641 -0.6005 -0.8229
C 0.4027 -1.5364 -0.6707
O 0.9952 -2.0151 -1.6267
C 0.6460 -2.0036 0.7586
C 1.9621 -2.7756 0.8924
C 3.2397 -2.0261 0.5305
C 3.3888 -0.6668 1.1953
N 2.3579 0.2569 0.7195
C 1.2114 0.3980 1.5962
C 0.4763 -0.9318 1.8394
O -0.9244 -0.7050 1.9828
C -1.2724 0.0906 3.1029
C -2.7742 0.0522 3.2482
H -2.5389 2.7861 1.0232
H -3.0105 0.2210 -2.3032
H -2.2831 3.9168 -5.5933
H 1.0288 0.1945 -3.2291
H 0.8203 1.3626 -1.9223
H -1.0098 -0.8694 -2.8211
H -1.0367 -0.2418 -0.0055
H -0.1586 -2.7163 0.9680
H 1.8957 -3.6590 0.2589
H 2.0261 -3.1284 1.9262
H 3.2676 -1.8742 -0.5474
H 4.0936 -2.6520 0.8015
H 3.3660 -0.7612 2.2910
H 4.3646 -0.2554 0.9355
H 2.7571 1.1698 0.5606
H 1.4815 0.8236 2.5739
H 0.5103 1.0859 1.1196
H 0.8378 -1.3741 2.7764
H -0.7798 -0.3087 3.9972
H -0.9264 1.1197 2.9630
H -3.2486 0.4155 2.3381
H -3.0889 0.6794 4.0812
H -3.1124 -0.9658 3.4301

**C#C[C@H]1c2ncsc2C[C@H]1NC(=O)[C@@H]1CCCNC[C@H]1OCC, C17H23N3O2S**

Vibrational wavenumbers, cm⁻¹: 28, 39, 47, 69, 75, 85, 96, 102, 109, 125, 142, 175, 192, 210, 228, 250, 260, 268, 306, 312, 331, 332, 352, 378, 398, 412, 431, 441, 487, 500, 527, 532, 578, 591, 629, 644, 649, 657, 678, 701, 726, 745, 779, 784, 798, 809, 824, 844, 886, 889, 895, 915, 926, 943, 959, 976, 995, 1032, 1042, 1054, 1068, 1090, 1096, 1110, 1122, 1135, 1159, 1168, 1189, 1191, 1198, 1217, 1221, 1234, 1244, 1250, 1257, 1277, 1278, 1302, 1312, 1321, 1329, 1330, 1337, 1339, 1370, 1372, 1385, 1396, 1403, 1405, 1408, 1425, 1433, 1440, 1482, 1487, 1490, 1492, 1504, 1505, 1509, 1523, 1536, 1555, 1558, 1741, 2180, 2962, 2994, 3008, 3012, 3016, 3030, 3035, 3044, 3046, 3054, 3056, 3066, 3083, 3086, 3113, 3115, 3123, 3130, 3135, 3229, 3459, 3530, 3570
Zero-point energy: 1014 kJ/mol
Entropy at 298.15 K (vibrations below 60 cm^-1 counted as 60): 644.6 J/(mol K)
Rotational constants (GHz): 0.479, 0.154, 0.140

46
C17H23N3O2S
C -1.2523 2.1214 1.8935
C -1.5558 0.9891 2.1719
C -1.9278 -0.3720 2.5312
C -3.0122 -1.0029 1.6956
N -4.1703 -0.4959 1.1789
C -4.8283 -1.4655 0.6076
S -4.0851 -3.0318 0.6758
C -2.7795 -2.3321 1.5234
C -1.5137 -2.7830 2.1830
C -0.7788 -1.4303 2.3707
N 0.0360 -1.1664 1.2136
C 1.1939 -0.4539 1.3120
O 1.6916 -0.1579 2.3841
C 1.8457 -0.0993 -0.0302
C 3.2039 0.5501 0.2412
C 4.0767 0.7019 -1.0029
C 3.8612 2.0127 -1.7533
N 2.4574 2.4058 -1.7525
C 1.5309 1.3533 -2.1365
C 0.8836 0.7132 -0.9098
O -0.1409 -0.1832 -1.3523
C -1.3902 0.4503 -1.6096
C -2.3650 -0.6133 -2.0520
H -0.9784 3.1205 1.6603
H -2.2484 -0.3708 3.5784
H -5.7738 -1.3352 0.1049
H -1.7215 -3.2515 3.1472
H -0.9105 -3.4690 1.5926
H -0.1201 -1.4208 3.2340
H -0.3766 -1.2027 0.2907
H 2.0151 -1.0408 -0.5664
H 3.0636 1.5134 0.7315
H 3.7107 -0.0854 0.9650
H 3.9042 -0.1451 -1.6711
H 5.1295 0.6513 -0.7227
H 4.2664 1.9081 -2.7690
H 4.4205 2.8088 -1.2592
H 2.3307 3.2182 -2.3358
H 1.9952 0.5725 -2.7508
H 0.7313 1.7881 -2.7361
H 0.4363 1.5117 -0.3080
H -1.2760 1.2099 -2.3881
H -1.7397 0.9468 -0.6997
H -2.0081 -1.1093 -2.9529
H -2.4945 -1.3625 -1.2712
H -3.3367 -0.1664 -2.2568

**C#C[C@H]1c2ncsc2C[C@H]1NC(=O)[C@@H]1CCCNC[C@@H]1OCC, C17H23N3O2S**

Vibrational wavenumbers, cm⁻¹: 13, 28, 37, 42, 55, 63, 75, 86, 91, 107, 136, 157, 181, 215, 222, 244, 258, 263, 266, 291, 295, 314, 346, 385, 401, 428, 435, 455, 478, 514, 548, 568, 574, 590, 644, 646, 657, 666, 698, 729, 745, 752, 767, 778, 802, 812, 825, 836, 861, 870, 878, 908, 934, 946, 948, 974, 992, 1010, 1031, 1035, 1076, 1089, 1097, 1130, 1132, 1145, 1149, 1166, 1180, 1189, 1194, 1213, 1219, 1225, 1254, 1268, 1278, 1282, 1295, 1308, 1311, 1319, 1327, 1340, 1348, 1362, 1368, 1382, 1388, 1393, 1401, 1408, 1408, 1411, 1437, 1443, 1491, 1492, 1493, 1497, 1499, 1508, 1510, 1523, 1534, 1553, 1565, 1728, 2167, 2992, 2997, 3023, 3030, 3033, 3034, 3034, 3040, 3045, 3060, 3066, 3080, 3081, 3083, 3087, 3095, 3125, 3126, 3129, 3231, 3458, 3538, 3575
Zero-point energy: 1013 kJ/mol
Entropy at 298.15 K (vibrations below 60 cm^-1 counted as 60): 660.5 J/(mol K)
Rotational constants (GHz): 0.510, 0.127, 0.124

46
C17H23N3O2S
C 2.6497 1.1405 -1.6553
C 1.6154 1.5091 -2.1543
C 0.3271 1.9095 -2.7248
C 0.1515 1.3699 -4.1190
N 0.7095 1.7623 -5.3020
C 0.2999 0.9534 -6.2382
S -0.7665 -0.3175 -5.7315
C -0.6638 0.2822 -4.1366
C -1.1736 -0.0866 -2.7821
C -0.8788 1.2284 -2.0063
N -0.6586 1.0649 -0.5948
C -1.6942 0.7045 0.2091
O -2.8490 0.6699 -0.1906
C -1.3347 0.3550 1.6453
C -0.4034 1.3772 2.3084
C -0.4303 1.2736 3.8330
C 0.5233 0.2254 4.4222
N 0.6713 -1.0263 3.6903
C -0.5417 -1.5897 3.1243
C -0.8423 -1.0916 1.7055
O 0.3370 -1.1820 0.9091
C 0.5906 -2.4823 0.4000
C 1.8308 -2.4140 -0.4571
H 3.5759 0.8308 -1.2381
H 0.2385 2.9944 -2.6787
H 0.5797 1.0460 -7.2758
H -0.6074 -0.9189 -2.3554
H -2.2318 -0.3311 -2.7358
H -1.7439 1.8766 -2.1362
H 0.2654 0.7834 -0.3018
H -2.2926 0.3777 2.1687
H -0.7372 2.3718 2.0102
H 0.6186 1.2683 1.9358
H -1.4553 1.0618 4.1476
H -0.1760 2.2392 4.2747
H 1.5230 0.6540 4.5008
H 0.2027 -0.0006 5.4419
H 1.3367 -0.9075 2.9386
H -0.4431 -2.6770 3.0900
H -1.3906 -1.3773 3.7767
H -1.6197 -1.7269 1.2625
H 0.7293 -3.1928 1.2204
H -0.2731 -2.8142 -0.1871
H 2.6866 -2.0989 0.1379
H 1.6974 -1.7015 -1.2698
H 2.0480 -3.3930 -0.8817

**C(#Cn1ncnn1)c1nncnc1O[C@H]1CC[C@H]2CC[C@H]2C1, C14H15N7O**

Vibrational wavenumbers, cm⁻¹: 21, 26, 29, 41, 64, 78, 114, 126, 155, 178, 204, 224, 290, 294, 325, 333, 340, 379, 409, 418, 474, 500, 510, 524, 578, 617, 630, 638, 677, 678, 709, 721, 755, 802, 814, 822, 840, 887, 892, 897, 914, 940, 947, 963, 976, 980, 986, 995, 1027, 1031, 1064, 1068, 1078, 1113, 1132, 1135, 1145, 1150, 1190, 1194, 1214, 1229, 1235, 1259, 1265, 1270, 1271, 1286, 1308, 1311, 1324, 1343, 1352, 1371, 1381, 1393, 1399, 1402, 1410, 1446, 1474, 1485, 1488, 1488, 1500, 1503, 1513, 1561, 1599, 2340, 3028, 3036, 3047, 3050, 3056, 3065, 3073, 3078, 3089, 3096, 3101, 3117, 3133, 3207, 3299
Zero-point energy: 765 kJ/mol
Entropy at 298.15 K (vibrations below 60 cm^-1 counted as 60): 575.4 J/(mol K)
Rotational constants (GHz): 0.338, 0.246, 0.159

37
C14H15N7O
C -1.2822 -1.8090 1.4687
C -2.2542 -1.7056 0.7678
N -3.3079 -1.5381 -0.0603
N -4.5037 -2.1034 0.1227
C -5.1615 -1.6406 -0.9214
N -4.4086 -0.8294 -1.7085
N -3.2355 -0.7665 -1.1601
C -0.0665 -1.8429 2.2111
N -0.0599 -2.3466 3.4325
N 1.0880 -2.3350 4.1260
C 2.1492 -1.8022 3.5473
N 2.2342 -1.2728 2.3142
C 1.1168 -1.3066 1.6288
O 1.0174 -0.8637 0.3923
C 2.1569 -0.1770 -0.2033
C 1.9420 -0.2727 -1.7022
C 0.6460 0.4146 -2.1193
C 0.6449 1.8982 -1.7592
C -0.7539 2.3937 -1.3233
C -0.3657 2.0585 0.1369
C 1.1157 2.1504 -0.3025
C 2.2042 1.2631 0.2808
H -6.1870 -1.8845 -1.1260
H 3.0519 -1.7944 4.1414
H 3.0556 -0.7069 0.1058
H 2.7996 0.2005 -2.1878
H 1.9373 -1.3218 -1.9988
H 0.4860 0.2978 -3.1916
H -0.1892 -0.0869 -1.6274
H 1.1600 2.4749 -2.5287
H -1.6144 1.8798 -1.7480
H -0.8621 3.4677 -1.4667
H -0.6952 2.7362 0.9218
H -0.6532 1.0414 0.3971
H 1.4266 3.1926 -0.2115
H 3.1806 1.6526 -0.0206
H 2.1879 1.2846 1.3722

**C(#Cn1ncnn1)c1nncnc1O[C@H]1CC[C@H]2CC[C@@H]2C1, C14H15N7O**

Vibrational wavenumbers, cm⁻¹: 15, 20, 26, 39, 64, 77, 116, 126, 163, 182, 205, 231, 287, 302, 314, 331, 353, 404, 412, 415, 472, 502, 506, 512, 565, 586, 617, 638, 668, 678, 709, 711, 770, 801, 817, 827, 843, 873, 897, 901, 914, 942, 949, 971, 976, 979, 987, 994, 1026, 1033, 1065, 1072, 1116, 1135, 1143, 1150, 1152, 1164, 1174, 1193, 1201, 1231, 1235, 1242, 1262, 1264, 1271, 1293, 1310, 1311, 1321, 1323, 1342, 1369, 1376, 1385, 1394, 1418, 1433, 1444, 1478, 1489, 1490, 1493, 1502, 1505, 1511, 1560, 1600, 2341, 2990, 3023, 3036, 3040, 3041, 3060, 3062, 3086, 3094, 3096, 3096, 3121, 3132, 3208, 3298
Zero-point energy: 765 kJ/mol
Entropy at 298.15 K (vibrations below 60 cm^-1 counted as 60): 575.7 J/(mol K)
Rotational constants (GHz): 0.295, 0.227, 0.144

37
C14H15N7O
C -2.1380 -1.0264 -1.7444
C -1.4483 -1.8651 -2.2611
N -0.6595 -2.8049 -2.8261
N 0.5043 -3.1955 -2.2945
C 0.8907 -4.0954 -3.1760
N 0.0109 -4.2512 -4.1985
N -0.9685 -3.4323 -3.9731
C -2.8754 -0.0203 -1.0558
N -4.0292 0.3910 -1.5522
N -4.7082 1.3441 -0.8979
C -4.1773 1.8238 0.2120
N -3.0148 1.4680 0.7864
C -2.3565 0.5294 0.1500
O -1.2079 0.0431 0.5781
C -0.6073 0.6148 1.7776
C 0.2998 -0.4896 2.3222
C 1.5325 -0.8063 1.4551
C 2.2050 0.5230 1.2140
C 3.2928 0.9457 0.2041
C 2.5351 2.3050 0.1064
C 1.2771 1.5174 0.5243
C 0.1104 1.9160 1.3950
H 1.8080 -4.6469 -3.0906
H -4.7492 2.5935 0.7106
H -1.4128 0.8164 2.4817
H -0.3106 -1.3804 2.4731
H 0.6382 -0.1623 3.3089
H 2.1649 -1.5263 1.9765
H 1.2254 -1.2566 0.5086
H 2.4861 0.9561 2.1824
H 4.3293 0.9534 0.5324
H 3.2066 0.3911 -0.7304
H 2.8636 2.9840 0.8938
H 2.5262 2.8269 -0.8474
H 0.8942 1.0289 -0.3777
H 0.4611 2.3942 2.3134
H -0.5990 2.5937 0.9194

**CCOc1ccccc1CN[C@H]1c2cnnnc2[C@H]1SC, C15H18N4OS**

Vibrational wavenumbers, cm⁻¹: 28, 38, 42, 65, 70, 88, 106, 110, 137, 153, 169, 191, 198, 220, 242, 264, 272, 298, 308, 328, 359, 400, 430, 469, 480, 512, 546, 587, 597, 604, 620, 693, 713, 733, 756, 761, 765, 790, 814, 827, 833, 862, 873, 886, 918, 945, 951, 951, 958, 989, 990, 994, 1006, 1050, 1069, 1085, 1091, 1133, 1144, 1154, 1172, 1180, 1185, 1186, 1220, 1226, 1235, 1250, 1259, 1282, 1293, 1309, 1319, 1345, 1350, 1361, 1389, 1402, 1426, 1432, 1472, 1474, 1492, 1492, 1502, 1504, 1506, 1524, 1540, 1606, 1623, 1638, 1654, 2968, 2980, 3014, 3044, 3051, 3058, 3072, 3090, 3131, 3138, 3141, 3152, 3169, 3188, 3197, 3208, 3221, 3518
Zero-point energy: 825 kJ/mol
Entropy at 298.15 K (vibrations below 60 cm^-1 counted as 60): 606.7 J/(mol K)
Rotational constants (GHz): 0.454, 0.212, 0.185

39
C15H18N4OS
C 0.4561 -2.9315 -0.5404
C 1.3293 -1.8680 -1.1571
O 0.5944 -0.6491 -1.1368
C 1.2185 0.4717 -1.5848
C 2.4922 0.4856 -2.1439
C 3.0382 1.6904 -2.5879
C 2.3249 2.8726 -2.4821
C 1.0497 2.8470 -1.9187
C 0.4855 1.6649 -1.4642
C -0.8670 1.6363 -0.8168
N -0.7274 1.4132 0.6175
C -1.9500 1.0521 1.2773
C -2.3722 -0.3824 0.9941
C -2.8074 -1.3405 0.1201
N -2.9316 -2.6061 0.5829
N -2.6522 -2.9312 1.8283
N -2.2423 -2.0283 2.7432
C -2.1302 -0.7990 2.2891
C -1.7274 0.5730 2.7863
S -0.1279 0.7926 3.5629
C 0.8649 -0.4452 2.7030
H 0.1972 -2.6701 0.4844
H 0.9838 -3.8839 -0.5298
H -0.4648 -3.0547 -1.1065
H 2.2547 -1.7409 -0.5889
H 1.5914 -2.1219 -2.1875
H 3.0627 -0.4245 -2.2436
H 4.0286 1.6904 -3.0206
H 2.7491 3.8029 -2.8296
H 0.4795 3.7633 -1.8294
H -1.4125 2.5580 -1.0562
H -1.4416 0.8004 -1.2195
H -0.3007 2.2086 1.0773
H -2.7659 1.7811 1.1791
H -3.0543 -1.2013 -0.9231
H -2.4554 1.0119 3.4680
H 0.5096 -1.4452 2.9428
H 0.8420 -0.2657 1.6310
H 1.8781 -0.3263 3.0804